Bonds broken and formed (calculated, gas phase, 298.15 K, bond dissociation enthalpies in kJ/mol, from a machine-learned potential, ±2 kJ/mol):

CC(=O)N1C=CC=CC1 + CCl -> CN1C=CC=CC1 + CC(=O)Cl
Broken: N-C in CC(=O)N1C=CC=CC1 299.1, C-Cl in CCl 349.7
Formed: N-C in CN1C=CC=CC1 254.1, C-Cl in CC(=O)Cl 352.4
ΔH = 648.8 - 606.5 = 42.3 kJ/mol

O=C1C=C(CF)C(=O)O1 + BrBr -> FCBr + O=C1C=C(Br)C(=O)O1
Broken: C-C in O=C1C=C(CF)C(=O)O1 464.2, Br-Br in BrBr 192.5
Formed: C-Br in FCBr 291.9, C-Br in O=C1C=C(Br)C(=O)O1 356.4
ΔH = 656.7 - 648.3 = 8.4 kJ/mol

SC1CCCCC1 + S -> SC1CCCC(S)C1 + [H][H]
Broken: C-H in SC1CCCCC1 414.1, S-H in S 380.5
Formed: C-S in SC1CCCC(S)C1 311.3, H-H in [H][H] 435.4
ΔH = 794.6 - 746.7 = 47.9 kJ/mol

C=CCCCCC(C)=O + Br -> CC(=O)CCCBr + C=CC
Broken: C-C in C=CCCCCC(C)=O 312.6, Br-H in Br 364.7
Formed: C-Br in CC(=O)CCCBr 303.0, C-H in C=CC 365.6
ΔH = 677.3 - 668.6 = 8.7 kJ/mol